Calculated positions (pm) and forces (nN, ±0.014), distorted molecules. Atoms in the order of the SMILES, hydrogens last

## C=Cc1cccc(/C=C\[N+](=O)[O-])c1

Energy above the relaxed shape: 692 zJ

atom x y z Fx Fy Fz
C1 280.4 134.8 19.4 4.923 14.209 0.804
C2 170.7 210.1 19.7 -3.721 1.428 -5.433
C3 45.0 140.7 -9.4 -7.860 2.565 3.652
C4 -82.8 226.6 15.9 2.682 -3.603 -2.171
C5 -206.1 163.8 8.3 -2.682 1.630 0.038
C6 -218.3 19.5 -18.6 -1.383 9.012 1.897
C7 -110.9 -55.2 -32.6 7.988 9.672 1.865
C8 -131.1 -182.4 -48.3 4.431 -17.327 -1.196
C9 -46.0 -296.7 -23.0 -3.466 7.376 -0.414
N10 78.2 -288.1 52.4 -2.616 1.358 3.886
O11 153.6 -377.0 27.5 3.172 -2.363 -1.270
O12 93.3 -211.1 151.3 -0.865 -0.743 -3.008
C13 22.6 4.7 -25.9 -11.856 9.184 1.631
H14 292.1 40.8 46.7 0.664 -6.706 1.287
H15 367.7 219.4 29.4 -1.777 -4.868 -0.532
H16 155.5 328.1 -12.6 2.000 -4.872 2.189
H17 -72.1 335.8 24.4 -0.180 -1.057 0.284
H18 -303.0 235.1 21.6 3.668 -3.406 -0.510
H19 -312.3 -23.1 -11.6 -2.838 -1.190 -0.350
H20 -211.6 -208.3 -111.1 -1.975 -0.976 -0.429
H21 -67.0 -393.6 -61.9 0.079 -0.626 0.005
H22 100.4 -42.6 -40.0 11.616 -8.696 -2.225

Bond to hydrogen, length, relaxed length, force on H away from its neighbour:
C1–H14 98.6 108.1 6.830
C1–H15 122.0 108.1 -4.692
C2–H16 123.3 108.4 -5.483
C4–H17 110.1 108.2 -1.044
C5–H18 121.0 108.0 -4.999
C6–H19 103.4 108.1 3.045
C8–H20 105.3 108.4 2.005
C9–H21 106.5 107.7 0.552
C13–H22 92.1 107.9 14.613

## CO[C@](O)([SiH3])CC(F)(F)F

Energy above the relaxed shape: 153 zJ

atom x y z Fx Fy Fz
C1 203.5 56.2 73.8 3.557 2.200 -2.364
O2 67.0 75.1 83.3 -1.714 0.215 1.498
C3 -13.4 55.2 -30.5 0.369 -4.454 2.673
O4 25.3 131.0 -132.7 0.554 7.782 -3.620
Si5 -184.7 105.4 22.5 -3.115 -1.415 2.843
C6 4.9 -93.1 -83.7 -4.620 4.914 -1.787
C7 -31.5 -197.2 5.5 -1.248 -5.774 5.615
F8 48.2 -208.3 116.1 0.107 0.547 -1.437
F9 -25.8 -319.6 -53.7 0.258 1.129 -0.230
F10 -155.3 -191.8 59.8 0.001 0.979 -1.184
H11 249.5 107.3 160.7 -0.468 -0.280 -1.010
H12 239.0 -46.2 75.9 -0.643 -0.693 0.075
H13 244.4 102.6 -24.9 -0.871 -0.955 2.706
H14 4.0 232.7 -114.6 1.090 -5.320 -0.702
H15 -184.1 250.9 32.0 0.215 0.675 -0.543
H16 -288.8 55.5 -75.4 0.875 0.471 0.517
H17 -223.3 59.8 166.4 0.583 0.363 -2.065
H18 103.0 -106.8 -108.0 4.202 -0.448 -1.510
H19 -60.1 -103.5 -172.8 0.866 0.062 0.524

Bond to hydrogen, length, relaxed length, force on H away from its neighbour:
C1–H11 110.8 108.5 -1.115
C1–H12 108.4 108.9 0.446
C1–H13 116.5 108.9 -2.979
O4–H14 105.5 96.2 -5.470
Si5–H15 145.8 147.8 0.639
Si5–H16 151.4 147.4 -1.091
Si5–H17 155.8 146.9 -2.158
C6–H18 102.0 108.9 4.462
C6–H19 110.8 108.9 -0.935